Computed geometry and vibrations (isolated molecules, Å, at the energy minimum):

O=C[C@@H](/C=C\c1ccncc1)c1ccccc1, C15H13NO:

30
C15H13NO
C -1.61 1.20 0.93
C 0.84 0.15 -1.69
H 0.72 2.78 -0.95
H 0.43 4.47 0.82
H -1.00 -0.55 -0.86
O -1.05 1.16 -3.46
C 0.02 2.60 -0.15
H -1.17 4.08 2.66
N 0.71 -4.01 1.45
H -0.11 -2.56 2.65
C -1.45 0.86 -2.36
C -1.78 2.16 1.92
C -0.71 1.41 -0.11
C 0.39 -2.74 1.71
H 2.20 -3.50 -1.53
C -1.04 3.34 1.89
C 1.64 -0.86 -1.32
H -2.52 0.95 -2.10
H 1.62 -5.27 0.10
C -0.56 0.38 -1.22
C 1.35 -4.24 0.30
H 1.21 0.84 -2.44
C 1.31 -1.92 -0.35
H -2.48 1.98 2.73
H 0.40 -0.67 1.15
C -0.15 3.56 0.85
C 0.66 -1.68 0.85
H 2.60 -0.95 -1.81
C 1.68 -3.25 -0.62
H -2.17 0.28 0.96

Frequencies (harmonic, cm-1): 14, 34, 40, 56, 89, 109, 164, 178, 212, 264, 308, 369, 388, 404, 409, 474, 510, 539, 607, 626, 648, 675, 710, 724, 738, 767, 774, 796, 833, 858, 864, 894, 923, 934, 985, 989, 1001, 1005, 1008, 1009, 1019, 1030, 1050, 1091, 1094, 1107, 1115, 1174, 1200, 1205, 1221, 1240, 1244, 1249, 1280, 1305, 1335, 1361, 1366, 1409, 1437, 1449, 1488, 1530, 1531, 1595, 1632, 1644, 1649, 1696, 1779, 2934, 3042, 3157, 3169, 3170, 3173, 3181, 3185, 3191, 3193, 3200, 3204, 3210
Zero-point energy: 631 kJ/mol
Entropy at 298.15 K (vibrations below 60 cm^-1 counted as 60): 507.6 J/(mol K)
Rotational constants (GHz): 0.723, 0.309, 0.246

O=C[C@@H](/C=C/c1ccncc1)c1ccco1, C13H11NO2:

27
C13H11NO2
O 1.95 0.72 -1.65
H -0.60 0.31 -0.66
C -1.47 0.35 1.32
H -2.73 1.28 -0.16
C 1.82 1.23 -2.91
C 1.57 -1.33 -0.42
C -2.60 1.05 0.89
C 1.53 -0.57 -1.70
H -4.44 1.99 1.49
H 0.71 -1.30 1.59
H 1.39 -2.38 -0.68
C 2.98 -1.31 0.15
H 2.12 2.26 -3.03
C 1.13 -0.88 -2.96
C 0.55 -0.90 0.60
C 1.32 0.30 -3.75
C -1.37 0.11 2.70
H -2.32 0.37 4.60
H 1.11 0.43 -4.80
C -2.38 0.55 3.54
H 3.78 -1.46 -0.60
O 3.24 -1.17 1.32
H -0.52 -0.40 3.12
N -3.47 1.21 3.13
H 0.75 -1.83 -3.29
C -3.56 1.45 1.82
C -0.47 -0.08 0.35

Frequencies (harmonic, cm-1): 13, 44, 49, 61, 76, 80, 139, 184, 227, 246, 282, 383, 385, 422, 458, 515, 610, 614, 652, 677, 708, 734, 751, 757, 809, 827, 856, 866, 881, 883, 900, 923, 951, 978, 997, 1004, 1008, 1028, 1032, 1074, 1092, 1104, 1109, 1184, 1212, 1227, 1244, 1258, 1267, 1282, 1300, 1336, 1339, 1371, 1414, 1422, 1445, 1532, 1548, 1601, 1644, 1645, 1709, 1784, 2942, 2998, 3150, 3169, 3174, 3184, 3190, 3203, 3258, 3269, 3294
Zero-point energy: 550 kJ/mol
Entropy at 298.15 K (vibrations below 60 cm^-1 counted as 60): 504.0 J/(mol K)
Rotational constants (GHz): 0.933, 0.282, 0.231

O=C[C@@H](/C=C\c1ccncc1)c1ccco1, C13H11NO2:

27
C13H11NO2
H -0.12 -2.60 4.55
H -1.93 0.75 2.50
O 0.37 -1.56 2.83
H 0.69 -2.04 -1.92
C -0.19 -0.50 2.16
C -1.11 0.91 -4.04
C -0.70 -0.17 -3.27
O 2.28 1.62 0.98
C 0.53 -0.04 0.94
H 2.51 -0.12 1.96
N -0.73 2.17 -3.81
H -0.05 0.77 0.49
H 1.25 1.60 -1.15
H -2.23 -0.88 4.70
H 1.04 -2.11 0.40
C -1.30 -0.07 2.81
H -1.77 0.75 -4.88
H 0.41 3.39 -2.62
C 0.14 0.04 -2.18
C 0.56 1.35 -1.95
C -0.42 -1.79 3.92
C 0.56 -1.11 -1.37
C -1.45 -0.92 3.95
C 1.89 0.53 1.33
H -1.05 -1.17 -3.51
C 0.74 -1.17 -0.04
C 0.09 2.36 -2.78

Frequencies (harmonic, cm-1): 28, 43, 58, 73, 88, 117, 152, 177, 223, 283, 335, 389, 402, 434, 468, 490, 559, 608, 659, 677, 689, 740, 749, 767, 801, 815, 822, 863, 882, 899, 902, 944, 983, 990, 1004, 1008, 1013, 1031, 1061, 1077, 1094, 1104, 1118, 1180, 1215, 1223, 1234, 1248, 1252, 1267, 1289, 1316, 1369, 1410, 1419, 1435, 1448, 1532, 1550, 1595, 1642, 1644, 1689, 1774, 2955, 3109, 3152, 3172, 3176, 3179, 3192, 3208, 3260, 3271, 3294
Zero-point energy: 552 kJ/mol
Entropy at 298.15 K (vibrations below 60 cm^-1 counted as 60): 494.9 J/(mol K)
Rotational constants (GHz): 1.112, 0.271, 0.255

O=CC(C=O)/C=C/C(=O)O, C6H6O4:

16
C6H6O4
C -1.42 -1.56 -1.10
O -2.85 -1.07 1.51
O -1.09 -1.25 -2.21
H -2.16 -2.35 -0.91
O 3.38 1.35 0.75
C -2.09 -0.35 0.91
H 2.65 2.79 -0.85
H -0.47 -1.69 0.79
H 1.61 -0.47 1.24
C 2.31 1.29 0.20
H -0.12 0.88 -0.91
C -0.88 -0.89 0.16
C 1.31 0.24 0.48
C 0.13 0.16 -0.15
H -2.25 0.74 0.85
O 1.92 2.17 -0.74

Frequencies (harmonic, cm-1): 26, 46, 78, 91, 114, 126, 235, 286, 318, 378, 494, 544, 580, 637, 692, 742, 857, 877, 892, 921, 1007, 1050, 1083, 1153, 1206, 1222, 1241, 1326, 1343, 1399, 1404, 1417, 1703, 1758, 1790, 1806, 2957, 2974, 3063, 3191, 3200, 3782
Zero-point energy: 299 kJ/mol
Entropy at 298.15 K (vibrations below 60 cm^-1 counted as 60): 432.3 J/(mol K)
Rotational constants (GHz): 2.333, 0.631, 0.545

O=CC(C=O)/C=C\C(F)(F)F, C6H5F3O2:

16
C6H5F3O2
C -0.46 -0.34 0.74
C -0.21 0.94 -0.01
F 1.26 -2.99 -0.78
H 2.00 0.67 -0.13
C 0.34 -2.04 -0.96
H -0.88 -0.19 1.73
C -1.15 2.05 0.42
O 1.53 2.43 0.72
F -0.62 -2.56 -1.73
C 1.24 1.39 0.21
H -0.33 0.79 -1.09
F 0.92 -1.06 -1.66
C -0.21 -1.59 0.36
O -2.00 1.91 1.26
H -0.44 -2.41 1.02
H -1.00 3.01 -0.10

Frequencies (harmonic, cm-1): 2, 49, 72, 100, 134, 184, 226, 263, 295, 354, 482, 503, 549, 585, 642, 661, 752, 774, 795, 863, 906, 1004, 1047, 1053, 1102, 1182, 1192, 1243, 1256, 1300, 1321, 1411, 1424, 1451, 1721, 1771, 1788, 2983, 2988, 3061, 3185, 3205
Zero-point energy: 274 kJ/mol
Entropy at 298.15 K (vibrations below 60 cm^-1 counted as 60): 436.4 J/(mol K)
Rotational constants (GHz): 1.979, 0.618, 0.536

O=CC(C=O)/C=C\C1CC1, C8H10O2:

20
C8H10O2
H 0.82 -0.69 -3.77
H 0.19 -1.13 3.13
H -1.21 1.34 -1.26
H -0.19 -0.96 -1.49
C 1.35 -0.41 -2.84
C -0.60 -0.33 1.22
C 0.71 0.20 0.82
H 1.34 0.54 1.64
H 2.18 0.71 -0.58
C -0.71 -1.04 2.55
C 1.19 0.30 -0.42
O 2.55 -0.38 -2.79
H -0.82 1.15 2.85
C 0.45 -0.08 -1.67
H -2.39 0.40 2.33
H -1.24 -0.71 0.43
C -0.49 1.05 -2.05
O -0.46 1.62 -3.11
H -1.37 -1.89 2.61
C -1.31 0.32 2.39

Frequencies (harmonic, cm-1): 30, 56, 73, 91, 124, 189, 222, 267, 306, 355, 525, 561, 630, 711, 755, 770, 799, 830, 880, 897, 919, 969, 993, 1040, 1053, 1058, 1080, 1106, 1128, 1188, 1205, 1224, 1238, 1277, 1299, 1354, 1412, 1424, 1456, 1475, 1513, 1703, 1768, 1787, 2946, 2974, 3017, 3143, 3148, 3152, 3174, 3200, 3235, 3248
Zero-point energy: 425 kJ/mol
Entropy at 298.15 K (vibrations below 60 cm^-1 counted as 60): 430.6 J/(mol K)
Rotational constants (GHz): 2.487, 0.679, 0.576